## Effects of one substituent (calculated, gas phase, 298.15 K, ±0.5 kcal/mol)

### Bond dissociation enthalpy

| substituent | molecule | product | bond dissociation enthalpy (kcal/mol) |
| --- | --- | --- | --- |
| dimethylamino | CC(=O)CC(=O)N(C)CN(C)C | C[N]C(=O)CC(C)=O + [CH2]N(C)C | 85.8 |
| ethyl | CCCN(C)C(=O)CC(C)=O | [CH2]CC + C[N]C(=O)CC(C)=O | 91.8 |
| bromo | CC(=O)CC(=O)N(C)CBr | C[N]C(=O)CC(C)=O + [CH2]Br | 93.2 |
| amino | CC(=O)CC(=O)N(C)CN | C[N]C(=O)CC(C)=O + [CH2]N | 87.8 |
| carboxy | CC(=O)CC(=O)N(C)CC(=O)O | C[N]C(=O)CC(C)=O + [CH2]C(=O)O | 87.7 |
| silyl | CC(=O)CC(=O)N(C)C[SiH3] | C[N]C(=O)CC(C)=O + [CH2][SiH3] | 86.2 |
| methylsulfinyl | CC(=O)CC(=O)N(C)CS(C)=O | C[N]C(=O)CC(C)=O + [CH2]S(C)=O | 92.6 |
| methoxy | COCN(C)C(=O)CC(C)=O | [CH2]OC + C[N]C(=O)CC(C)=O | 92.3 |
| vinyl | C=CCN(C)C(=O)CC(C)=O | [CH2]C=C + C[N]C(=O)CC(C)=O | 77.6 |
| formyl | CC(=O)CC(=O)N(C)CC=O | C[N]C(=O)CC(C)=O + [CH2]C=O | 84.6 |
| acetamido | CC(=O)CC(=O)N(C)CNC(C)=O | C[N]C(=O)CC(C)=O + [CH2]NC(C)=O | 89.7 |
| trifluoromethyl | CC(=O)CC(=O)N(C)CC(F)(F)F | C[N]C(=O)CC(C)=O + [CH2]C(F)(F)F | 91.8 |
| cyano | CC(=O)CC(=O)N(C)CC#N | C[N]C(=O)CC(C)=O + [CH2]C#N | 81.0 |
| acetyl | CC(=O)CC(=O)N(C)CC(C)=O | C[N]C(=O)CC(C)=O + [CH2]C(C)=O | 87.1 |
| acetoxy | CC(=O)CC(=O)N(C)COC(C)=O | C[N]C(=O)CC(C)=O + [CH2]OC(C)=O | 93.8 |
| hydroxymethyl | CC(=O)CC(=O)N(C)CCO | C[N]C(=O)CC(C)=O + [CH2]CO | 93.7 |
| H | CC(=O)CC(=O)N(C)C | C[N]C(=O)CC(C)=O + [CH3] | 90.2 |
| benzyl | CC(=O)CC(=O)N(C)CCc1ccccc1 | C[N]C(=O)CC(C)=O + [CH2]Cc1ccccc1 | 93.8 |
| isopropyl | CC(=O)CC(=O)N(C)CC(C)C | C[N]C(=O)CC(C)=O + [CH2]C(C)C | 92.1 |
| mercapto | CC(=O)CC(=O)N(C)CS | C[N]C(=O)CC(C)=O + [CH2]S | 86.5 |
| methylthio | CSCN(C)C(=O)CC(C)=O | [CH2]SC + C[N]C(=O)CC(C)=O | 84.9 |
| 4-methylphenyl | CC(=O)CC(=O)N(C)Cc1ccc(C)cc1 | C[N]C(=O)CC(C)=O + [CH2]c1ccc(C)cc1 | 79.8 |
| nitro | CC(=O)CC(=O)N(C)C[N+](=O)[O-] | C[N]C(=O)CC(C)=O + [CH2][N+](=O)[O-] | 92.9 |
| methyl | CCN(C)C(=O)CC(C)=O | [CH2]C + C[N]C(=O)CC(C)=O | 91.0 |
| fluoro | CC(=O)CC(=O)N(C)CF | C[N]C(=O)CC(C)=O + [CH2]F | 97.1 |
| cyclopropyl | CC(=O)CC(=O)N(C)CC1CC1 | C[N]C(=O)CC(C)=O + [CH2]C1CC1 | 89.0 |
| carbamoyl | CC(=O)CC(=O)N(C)CC(N)=O | C[N]C(=O)CC(C)=O + [CH2]C(N)=O | 90.1 |
| aminomethyl | CC(=O)CC(=O)N(C)CCN | C[N]C(=O)CC(C)=O + [CH2]CN | 93.4 |
| methoxycarbonyl | COC(=O)CN(C)C(=O)CC(C)=O | [CH2]C(=O)OC + C[N]C(=O)CC(C)=O | 88.1 |
| methylsulfonyl | CC(=O)CC(=O)N(C)CS(C)(=O)=O | C[N]C(=O)CC(C)=O + [CH2]S(C)(=O)=O | 95.1 |
| tert-butyl | CC(=O)CC(=O)N(C)CC(C)(C)C | C[N]C(=O)CC(C)=O + [CH2]C(C)(C)C | 92.1 |
| chloro | CC(=O)CC(=O)N(C)CCl | C[N]C(=O)CC(C)=O + [CH2]Cl | 91.7 |
| hydroxy | CC(=O)CC(=O)N(C)CO | C[N]C(=O)CC(C)=O + [CH2]O | 94.6 |
| ethynyl | C#CCN(C)C(=O)CC(C)=O | C#C[CH2] + C[N]C(=O)CC(C)=O | 78.4 |
| phenyl | CC(=O)CC(=O)N(C)Cc1ccccc1 | C[N]C(=O)CC(C)=O + [CH2]c1ccccc1 | 79.8 |

### Proton affinity

| substituent | molecule | product | proton affinity (kcal/mol) |
| --- | --- | --- | --- |
| nitro | O=[N+]([O-])N1CCOC(S)C1 | O=[N+]([O-])[NH+]1CCOC(S)C1 | 193.6 |
| methyl | CN1CCOC(S)C1 | C[NH+]1CCOC(S)C1 | 224.2 |
| phenyl | SC1CN(c2ccccc2)CCO1 | SC1C[NH+](c2ccccc2)CCO1 | 223.5 |
| chloro | SC1CN(Cl)CCO1 | SC1C[NH+](Cl)CCO1 | 206.0 |
| ethynyl | C#CN1CCOC(S)C1 | C#C[NH+]1CCOC(S)C1 | 207.1 |
| amino | NN1CCOC(S)C1 | N[NH+]1CCOC(S)C1 | 217.2 |
| methoxy | CON1CCOC(S)C1 | CO[NH+]1CCOC(S)C1 | 213.5 |
| hydroxymethyl | OCN1CCOC(S)C1 | OC[NH+]1CCOC(S)C1 | 221.4 |
| acetoxy | CC(=O)ON1CCOC(S)C1 | CC(=O)O[NH+]1CCOC(S)C1 | 219.2 |
| cyclopropyl | SC1CN(C2CC2)CCO1 | SC1C[NH+](C2CC2)CCO1 | 222.5 |
| vinyl | C=CN1CCOC(S)C1 | C=C[NH+]1CCOC(S)C1 | 217.6 |
| fluoro | FN1CCOC(S)C1 | F[NH+]1CCOC(S)C1 | 204.5 |
| H | SC1CNCCO1 | SC1C[NH2+]CCO1 | 219.7 |
| ethyl | CCN1CCOC(S)C1 | CC[NH+]1CCOC(S)C1 | 226.6 |
| hydroxy | ON1CCOC(S)C1 | O[NH+]1CCOC(S)C1 | 212.0 |
| bromo | SC1CN(Br)CCO1 | SC1C[NH+](Br)CCO1 | 211.0 |
| isopropyl | CC(C)N1CCOC(S)C1 | CC(C)[NH+]1CCOC(S)C1 | 228.9 |
| aminomethyl | NCN1CCOC(S)C1 | NC[NH+]1CCOC(S)C1 | 228.1 |
| benzyl | SC1CN(Cc2ccccc2)CCO1 | SC1C[NH+](Cc2ccccc2)CCO1 | 228.5 |
| acetamido | CC(=O)NN1CCOC(S)C1 | CC(=O)N[NH+]1CCOC(S)C1 | 218.4 |
| methylthio | CSN1CCOC(S)C1 | CS[NH+]1CCOC(S)C1 | 216.4 |
| tert-butyl | CC(C)(C)N1CCOC(S)C1 | CC(C)(C)[NH+]1CCOC(S)C1 | 232.0 |
| mercapto | SC1CN(S)CCO1 | SC1C[NH+](S)CCO1 | 213.5 |
| dimethylamino | CN(C)N1CCOC(S)C1 | CN(C)[NH+]1CCOC(S)C1 | 223.8 |
| cyano | N#CN1CCOC(S)C1 | N#C[NH+]1CCOC(S)C1 | 189.5 |
| trifluoromethyl | FC(F)(F)N1CCOC(S)C1 | FC(F)(F)[NH+]1CCOC(S)C1 | 201.4 |

| substituent | molecule | product | proton affinity (kcal/mol) |
| --- | --- | --- | --- |
| H | C=CCCC=S | C=CCCC=[SH+] | 199.4 |
| 2-thienyl | C=CCCC(=S)c1cccs1 | C=CCCC(=[SH+])c1cccs1 | 213.4 |
| cyano | C=CCCC(=S)C#N | C=CCCC(=[SH+])C#N | 185.8 |
| amino | C=CCCC(N)=S | C=CCCC(N)=[SH+] | 216.1 |
| 4-chlorophenyl | C=CCCC(=S)c1ccc(Cl)cc1 | C=CCCC(=[SH+])c1ccc(Cl)cc1 | 211.4 |
| carbamoyl | C=CCCC(=S)C(N)=O | C=CCCC(=[SH+])C(N)=O | 195.1 |
| 2-hydroxyethyl | C=CCCC(=S)CCO | C=CCCC(=[SH+])CCO | 207.1 |